Computed vibrations (isolated molecules, harmonic)

**O=C(CC(F)(F)F)OCO, C4H5F3O3**

Harmonic vibrations (cm^-1): 21, 66, 109, 128, 170, 274, 312, 345, 358, 515, 529, 540, 554, 621, 682, 762, 868, 915, 948, 992, 1075, 1133, 1151, 1163, 1252, 1305, 1314, 1326, 1418, 1431, 1459, 1466, 1522, 1801, 3083, 3091, 3150, 3185, 3804
Zero-point energy: 268.2 kJ/mol
Entropy at 298.15 K (vibrations below 60 cm^-1 counted as 60): 409.3 J/(mol K)
Rotational constants (GHz): 3.439, 0.641, 0.615

**O=C(CC(F)(F)F)OCS, C4H5F3O2S**

Harmonic vibrations (cm^-1): 23, 56, 94, 115, 149, 266, 289, 335, 347, 355, 437, 533, 538, 607, 669, 711, 759, 814, 869, 924, 946, 1004, 1086, 1144, 1156, 1240, 1304, 1309, 1321, 1365, 1433, 1460, 1471, 1814, 2715, 3091, 3111, 3146, 3185
Zero-point energy: 252.4 kJ/mol
Entropy at 298.15 K (vibrations below 60 cm^-1 counted as 60): 423.8 J/(mol K)
Rotational constants (GHz): 2.982, 0.485, 0.472

**O=C(CC(F)(F)F)OC[N+](=O)[O-], C4H4F3NO4**

Harmonic vibrations (cm^-1): 7, 38, 54, 78, 102, 132, 272, 312, 341, 350, 410, 510, 541, 550, 574, 587, 680, 714, 796, 862, 879, 921, 959, 1098, 1118, 1161, 1198, 1244, 1303, 1308, 1327, 1383, 1393, 1414, 1469, 1476, 1643, 1838, 3103, 3127, 3174, 3210
Zero-point energy: 261.1 kJ/mol
Entropy at 298.15 K (vibrations below 60 cm^-1 counted as 60): 447.4 J/(mol K)
Rotational constants (GHz): 2.505, 0.433, 0.425

**O=C(CC(F)F)OCCCl, C5H7ClF2O2**

Harmonic vibrations (cm^-1): 20, 48, 62, 102, 104, 157, 240, 302, 313, 370, 443, 515, 565, 622, 730, 791, 806, 908, 918, 1021, 1075, 1083, 1096, 1117, 1152, 1219, 1244, 1261, 1294, 1332, 1356, 1406, 1420, 1451, 1464, 1498, 1504, 1800, 3081, 3096, 3107, 3132, 3151, 3158, 3180
Zero-point energy: 327.3 kJ/mol
Entropy at 298.15 K (vibrations below 60 cm^-1 counted as 60): 437.7 J/(mol K)
Rotational constants (GHz): 3.323, 0.380, 0.365

**O=C(CC(F)F)OCOC(F)(F)F, C5H5F5O3**

Harmonic vibrations (cm^-1): 18, 21, 38, 54, 85, 130, 141, 216, 296, 339, 372, 419, 451, 496, 554, 565, 595, 616, 657, 678, 742, 865, 904, 914, 1040, 1087, 1101, 1120, 1151, 1172, 1208, 1213, 1250, 1271, 1322, 1349, 1365, 1406, 1448, 1462, 1466, 1519, 1824, 3079, 3127, 3131, 3148, 3203
Zero-point energy: 302.8 kJ/mol
Entropy at 298.15 K (vibrations below 60 cm^-1 counted as 60): 473.6 J/(mol K)
Rotational constants (GHz): 2.201, 0.286, 0.277

**O=C(CC(F)F)OCS, C4H6F2O2S**

Harmonic vibrations (cm^-1): 28, 54, 98, 117, 150, 284, 295, 343, 370, 428, 522, 559, 612, 708, 747, 813, 905, 922, 995, 1085, 1089, 1108, 1156, 1220, 1252, 1304, 1341, 1378, 1407, 1451, 1462, 1471, 1795, 2715, 3078, 3110, 3129, 3144, 3184
Zero-point energy: 274.1 kJ/mol
Entropy at 298.15 K (vibrations below 60 cm^-1 counted as 60): 412.5 J/(mol K)
Rotational constants (GHz): 3.403, 0.585, 0.546